## Computed tautomeric equilibria (isolated molecules, 298.15 K, ±1.7 kJ/mol)

tautomer A: tautomer B; ΔH (A to B) (kJ/mol); ΔG (A to B) (kJ/mol); B at equilibrium (%)
O=[N+]([O-])C1CCNC1: [O-][N+](O)=C1CCNC1; 46.0; 45.4; <1
C#CC(N)C(=O)NC: C#CC(N)=C(O)NC; 54.1; 56.9; <1
C#CC(N)C(=O)NC: C#CC(N)C(O)=NC; 57.4; 58.7; <1
C#CC(N)C(=O)NC: C#CC(=N)C(O)NC; 82.4; 85.9; <1
C#CC(N)C(=O)NCBr: C#CC(N)=C(O)NCBr; 47.8; 49.0; <1
C#CC(N)C(=O)NCBr: C#CC(N)C(O)=NCBr; 57.7; 58.7; <1
C#CC(N)C(=O)NCBr: C#CC(=N)C(O)NCBr; 73.1; 75.3; <1
C#CC(N)C(=O)NCC(=O)OC: C#CC(N)C(O)=NCC(=O)OC; 62.0; 65.1; <1
C#CC(N)C(=O)NCC(=O)OC: C#CC(N)C(O)=NC=C(O)OC; 138.1; 140.0; <1
C#CC(N)C(=O)NCC(=O)OC: C#CC(N)C(=O)NC=C(O)OC; 88.3; 92.1; <1
C#CC(N)C(=O)NCC(=O)OC: C#CC(=N)C(O)NC=C(O)OC; 191.2; 192.3; <1